Distorted molecules, calculated forces (kJ/mol/Å, ±0.9) and positions (Å). Atoms in the order of the SMILES, hydrogens last

## S/C=C/Oc1ccccc1

Energy above the relaxed shape: 98.8 kJ/mol

Forces:
S1 -0.4 3.2 1.7
C2 -3.7 5.5 6.6
C3 49.6 -56.5 -64.6
O4 231.6 -697.1 -234.8
C5 -413.0 1184.9 428.0
C6 43.3 -251.3 26.9
C7 6.6 -56.3 22.5
C8 -6.4 7.1 9.3
C9 20.0 -8.3 -48.1
C10 90.8 -152.7 -164.8
H11 -1.8 -0.8 0.9
H12 -0.8 0.1 -0.3
H13 -8.0 4.4 10.0
H14 1.1 24.0 -16.7
H15 2.6 -3.8 -5.6
H16 -0.5 2.2 0.4
H17 2.5 -6.4 -2.6
H18 -13.3 1.8 31.2

Positions:
S1 2.493 -2.642 -2.781
C2 1.101 -2.441 -1.726
C3 1.056 -1.409 -0.885
O4 0.111 -1.355 0.097
C5 -0.234 -0.255 0.465
C6 -0.232 1.013 -0.307
C7 -0.667 2.239 0.191
C8 -1.154 2.344 1.486
C9 -1.212 1.208 2.292
C10 -0.775 -0.017 1.813
H11 1.821 -2.715 -3.936
H12 0.349 -3.216 -1.688
H13 1.788 -0.610 -0.891
H14 0.119 0.930 -1.326
H15 -0.629 3.111 -0.445
H16 -1.493 3.296 1.865
H17 -1.594 1.279 3.301
H18 -0.805 -0.907 2.423

Bond to hydrogen, length, relaxed length, force on H away from its neighbour:
S1–H11 1.338 1.338 0.2
C2–H12 1.081 1.081 0.5
C3–H13 1.084 1.084 -2.2
C6–H14 1.081 1.081 14.3
C7–H15 1.080 1.080 0.3
C8–H16 1.079 1.079 2.2
C9–H17 1.081 1.081 -3.7
C10–H18 1.079 1.079 16.5

## C=C/C=C/[C@H]1C[C@@H]1COC

Energy above the relaxed shape: 622.3 kJ/mol

Forces:
C1 391.5 -1694.9 -465.9
C2 -315.7 1237.0 363.4
C3 312.2 -141.8 329.6
C4 -549.3 112.0 -800.3
C5 707.8 221.4 345.5
C6 -55.1 -650.2 -234.4
C7 -367.2 24.3 539.1
C8 -413.4 -533.3 -584.8
O9 11.3 56.6 -2.0
C10 -716.0 227.1 134.0
H11 -5.5 148.3 107.0
H12 -317.6 1271.6 272.7
H13 256.2 -898.5 -234.1
H14 19.1 -114.2 -13.0
H15 40.2 9.8 81.5
H16 -250.3 -29.6 -97.5
H17 -339.6 201.5 -110.3
H18 298.4 268.8 209.2
H19 190.6 74.1 -26.8
H20 569.9 345.8 -2.3
H21 -191.3 56.1 236.0
H22 89.7 -314.4 -11.5
H23 470.2 230.7 51.9
H24 163.7 -108.4 -87.0

Positions:
C1 -2.184 0.800 -4.277
C2 -1.343 -0.052 -3.591
C3 -0.800 0.587 -2.371
C4 0.157 -0.080 -1.393
C5 0.531 0.469 -0.206
C6 -0.002 1.673 0.650
C7 -0.060 0.136 1.020
C8 0.700 -0.145 2.426
O9 0.991 -1.560 2.300
C10 1.773 -1.998 3.411
H11 -2.531 0.242 -5.215
H12 -2.401 1.630 -4.131
H13 -1.030 -0.896 -3.727
H14 -1.075 1.657 -2.171
H15 0.368 -1.086 -1.763
H16 1.744 0.482 0.012
H17 -0.816 2.019 0.210
H18 0.634 2.170 1.200
H19 -1.126 -0.322 1.033
H20 1.479 0.400 2.347
H21 0.148 0.060 3.249
H22 1.866 -2.996 3.362
H23 2.515 -1.367 3.454
H24 1.054 -1.686 4.305

Bond to hydrogen, length, relaxed length, force on H away from its neighbour:
C1–H11 1.145 1.080 -158.2
C1–H12 0.870 1.082 1337.8
C2–H13 0.910 1.085 956.0
C3–H14 1.123 1.086 -115.8
C4–H15 1.092 1.086 -28.9
C5–H16 1.233 1.084 -263.9
C6–H17 0.988 1.079 399.5
C6–H18 0.977 1.079 448.9
C7–H19 1.160 1.081 -204.7
C8–H20 0.954 1.099 663.1
C8–H21 1.012 1.097 307.6
C10–H22 1.004 1.086 321.5
C10–H23 0.975 1.095 509.4
C10–H24 1.189 1.095 -192.9

## CC#CC(=O)CC(=O)CC

Energy above the relaxed shape: 35.1 kJ/mol

Forces:
C1 -1.2 0.1 -1.0
C2 1.7 -0.9 3.6
C3 -0.8 0.3 -2.0
C4 -0.4 0.3 1.7
O5 -1.2 0.1 -1.5
C6 3.4 -0.9 0.9
C7 1.5 13.1 2.2
O8 3.0 0.2 1.8
C9 88.1 550.4 141.0
C10 4.5 10.0 0.7
H11 0.0 -0.1 0.2
H12 0.0 -0.2 -0.5
H13 0.4 0.6 -0.1
H14 -0.2 0.4 -1.1
H15 -1.8 -0.3 -0.3
H16 2.2 11.3 2.1
H17 -95.8 -581.2 -148.3
H18 0.2 -0.3 0.1
H19 -1.4 -0.6 -0.4
H20 -2.2 -1.9 0.9

Positions:
C1 2.774 -1.975 2.463
C2 2.027 -1.653 1.255
C3 1.401 -1.401 0.253
C4 0.656 -1.033 -0.931
O5 0.006 -1.836 -1.566
C6 0.689 0.439 -1.299
C7 -0.433 1.145 -0.542
O8 -0.214 1.725 0.495
C9 -1.804 1.043 -1.160
C10 -2.905 1.582 -0.266
H11 3.842 -1.964 2.257
H12 2.568 -1.240 3.240
H13 2.502 -2.961 2.833
H14 0.525 0.511 -2.372
H15 1.636 0.886 -1.007
H16 -1.762 1.582 -2.111
H17 -1.948 0.123 -1.397
H18 -2.957 1.019 0.663
H19 -3.869 1.513 -0.767
H20 -2.720 2.622 -0.009

Bond to hydrogen, length, relaxed length, force on H away from its neighbour:
C1–H11 1.088 1.088 0.0
C1–H12 1.089 1.089 -0.5
C1–H13 1.088 1.088 -0.7
C6–H14 1.088 1.088 1.1
C6–H15 1.087 1.087 -1.8
C9–H16 1.094 1.094 3.8
C9–H17 0.961 1.093 607.4
C10–H18 1.088 1.088 0.2
C10–H19 1.089 1.089 1.5
C10–H20 1.087 1.087 -2.0

## CN(CC(N)=O)[N+](=O)[O-]

Energy above the relaxed shape: 381.4 kJ/mol

Forces:
C1 1626.7 -445.7 -1021.2
N2 -2.4 100.5 85.3
C3 -144.0 -142.8 -118.2
C4 156.8 -457.0 -518.9
N5 -118.4 -92.6 30.1
O6 -34.4 212.8 188.0
N7 130.8 -358.3 862.7
O8 32.5 113.9 -357.9
O9 -177.2 223.0 -287.7
H10 -185.4 -162.7 23.3
H11 7.1 26.3 45.6
H12 -1421.2 543.7 913.8
H13 77.2 -45.3 -26.2
H14 -3.1 212.2 25.7
H15 -90.8 265.9 155.2
H16 145.8 6.1 0.2

Positions:
C1 -1.117 0.832 -1.211
N2 -0.591 -0.448 -0.731
C3 -0.585 -0.627 0.832
C4 0.252 0.452 1.650
N5 1.594 0.139 1.394
O6 -0.285 1.449 1.966
N7 0.482 -0.889 -1.515
O8 0.734 -0.484 -2.556
O9 1.231 -1.789 -0.766
H10 -0.247 1.661 -1.229
H11 -1.370 0.668 -2.274
H12 -1.796 1.105 -0.807
H13 -1.649 -0.379 1.077
H14 -0.401 -1.765 0.946
H15 1.882 -0.809 0.896
H16 2.154 0.715 1.975

Bond to hydrogen, length, relaxed length, force on H away from its neighbour:
C1–H10 1.202 1.090 -246.8
C1–H11 1.105 1.083 -49.4
C1–H12 0.836 1.086 1773.6
C3–H13 1.120 1.085 -89.1
C3–H14 1.158 1.085 -206.4
N5–H15 1.109 1.005 -320.6
N5–H16 0.991 1.004 86.0

## CO/N=C\C=C/c1cccs1

Energy above the relaxed shape: 552.0 kJ/mol

Forces:
C1 103.3 136.5 316.9
O2 -212.1 -15.7 -261.3
N3 236.5 110.7 251.8
C4 -265.7 315.1 -196.4
C5 -527.8 -447.6 -396.2
C6 -436.8 -952.9 -511.0
C7 1026.5 70.6 589.8
C8 404.9 499.6 436.8
C9 31.6 -464.1 -259.2
C10 45.9 316.8 160.5
S11 -73.6 27.2 -59.4
H12 26.0 9.4 -184.1
H13 57.7 -73.6 -1.2
H14 -142.3 -7.3 -26.1
H15 323.0 -226.9 246.3
H16 309.2 110.1 199.7
H17 -497.6 725.1 -77.6
H18 -81.8 -88.4 -87.6
H19 -108.4 -29.8 -48.1
H20 -218.2 -14.8 -93.7

Positions:
C1 -2.413 -3.081 -2.674
O2 -1.936 -1.878 -1.850
N3 -0.944 -2.270 -1.087
C4 -0.431 -1.264 -0.410
C5 -0.836 0.249 -0.350
C6 -0.349 1.358 0.253
C7 0.784 1.333 0.765
C8 1.083 2.395 1.502
C9 2.378 2.482 2.310
C10 3.042 1.201 2.048
S11 2.139 0.143 1.049
H12 -2.818 -3.692 -1.800
H13 -3.179 -2.612 -3.311
H14 -1.436 -3.457 -3.068
H15 0.281 -1.261 0.280
H16 -1.965 0.200 -0.983
H17 -1.008 1.967 0.037
H18 0.586 3.363 1.668
H19 2.942 3.256 2.864
H20 4.121 1.003 2.438

Bond to hydrogen, length, relaxed length, force on H away from its neighbour:
C1–H12 1.141 1.089 -155.3
C1–H13 1.101 1.086 -70.8
C1–H14 1.119 1.089 -112.6
C4–H15 0.991 1.082 402.7
C5–H16 1.295 1.079 -371.3
C6–H17 0.923 1.084 851.9
C8–H18 1.101 1.081 -54.0
C9–H19 1.106 1.078 -100.2
C10–H20 1.164 1.078 -231.1

## C#CCC(O)(O)CB(O)O

Energy above the relaxed shape: 656.7 kJ/mol

Forces:
C1 -127.8 -585.7 144.8
C2 328.5 958.6 -350.2
C3 -322.3 -652.0 612.5
C4 580.7 1423.8 -819.6
O5 63.6 -403.0 346.1
O6 -305.8 -593.9 341.4
C7 -378.9 290.1 1080.1
B8 238.4 -228.8 231.2
O9 -568.2 102.5 -408.4
O10 67.2 75.0 -450.4
H11 1.8 49.8 -15.2
H12 183.6 -20.5 -106.3
H13 -11.1 49.6 -92.9
H14 -191.6 200.0 -301.2
H15 152.3 198.2 -281.3
H16 77.5 -113.5 -21.2
H17 -33.0 -709.1 -413.9
H18 215.3 -40.1 456.6
H19 29.5 -1.1 48.0

Positions:
C1 -0.333 2.770 -2.771
C2 -0.630 1.555 -2.432
C3 -0.922 0.434 -1.828
C4 0.046 -0.157 -0.191
O5 1.404 -0.013 -0.727
O6 0.039 1.261 0.559
C7 -0.397 -1.198 0.436
B8 0.383 -1.167 1.895
O9 1.862 -1.318 1.771
O10 -0.149 -1.321 3.297
H11 0.102 3.544 -3.338
H12 -1.990 0.486 -1.313
H13 -0.786 -0.574 -2.219
H14 2.002 -0.521 0.068
H15 0.364 1.932 0.054
H16 -1.440 -0.788 0.702
H17 -0.470 -1.970 -0.075
H18 2.215 -1.405 2.577
H19 -1.110 -1.288 3.164

Bond to hydrogen, length, relaxed length, force on H away from its neighbour:
C1–H11 1.053 1.061 45.5
C3–H12 1.187 1.090 -212.2
C3–H13 1.090 1.089 -13.9
O5–H14 1.117 0.965 -407.9
O6–H15 0.900 0.964 360.4
C7–H16 1.152 1.091 -115.5
C7–H17 0.929 1.093 819.8
O9–H18 0.884 0.961 506.1
O10–H19 0.971 0.957 -35.8